Bond dissociation enthalpy by substituent (calculated, isolated molecules, 298.15 K, ±0.5 kcal/mol):

substituent	molecule	product	bond dissociation enthalpy (kcal/mol)
chloromethyl	O=C(CC(O)CCl)C[N+](=O)[O-]	O=C([CH][N+](=O)[O-])CC(O)CCl + [H]	96.0
H	O=C(CCO)C[N+](=O)[O-]	O=C([CH][N+](=O)[O-])CCO + [H]	96.1
4-chlorophenyl	O=C(CC(O)c1ccc(Cl)cc1)C[N+](=O)[O-]	O=C([CH][N+](=O)[O-])CC(O)c1ccc(Cl)cc1 + [H]	96.1
methyl	CC(O)CC(=O)C[N+](=O)[O-]	CC(O)CC(=O)[CH][N+](=O)[O-] + [H]	96.2
hydroxymethyl	O=C(CC(O)CO)C[N+](=O)[O-]	O=C([CH][N+](=O)[O-])CC(O)CO + [H]	96.3
methylsulfonyl	CS(=O)(=O)C(O)CC(=O)C[N+](=O)[O-]	CS(=O)(=O)C(O)CC(=O)[CH][N+](=O)[O-] + [H]	97.0

substituent	molecule	product	bond dissociation enthalpy (kcal/mol)
cyclobutyl	COOC(=O)CC1CCC1	[CH3] + [O]OC(=O)CC1CCC1	74.1
4-aminophenyl	COOC(=O)Cc1ccc(N)cc1	[CH3] + Nc1ccc(CC(=O)O[O])cc1	74.7
hydroxymethyl	COOC(=O)CCO	[CH3] + [O]OC(=O)CCO	75.1
aminomethyl	COOC(=O)CCN	[CH3] + NCCC(=O)O[O]	75.1
methylthio	COOC(=O)CSC	[CH3] + CSCC(=O)O[O]	75.3
phenoxy	COOC(=O)COc1ccccc1	[CH3] + [O]OC(=O)COc1ccccc1	75.3
4-(trifluoromethyl)phenyl	COOC(=O)Cc1ccc(C(F)(F)F)cc1	[CH3] + [O]OC(=O)Cc1ccc(C(F)(F)F)cc1	75.4
4-cyanophenyl	COOC(=O)Cc1ccc(C#N)cc1	[CH3] + N#Cc1ccc(CC(=O)O[O])cc1	75.5

substituent	molecule	product	bond dissociation enthalpy (kcal/mol)
methylsulfonyl	CC(=O)OCCS(C)(=O)=O	CC(=O)O[CH]CS(C)(=O)=O + [H]	97.7
H	ethyl acetate (CCOC(C)=O)	C[CH]OC(C)=O + [H]	97.8
carbamoyl	CC(=O)OCCC(N)=O	CC(=O)O[CH]CC(N)=O + [H]	98.0
cyclopropyl	CC(=O)OCCC1CC1	CC(=O)O[CH]CC1CC1 + [H]	98.2
benzyl	CC(=O)OCCCc1ccccc1	CC(=O)O[CH]CCc1ccccc1 + [H]	98.3
difluoromethyl	CC(=O)OCCC(F)F	CC(=O)O[CH]CC(F)F + [H]	98.5
methoxymethyl	COCCCOC(C)=O	COCC[CH]OC(C)=O + [H]	98.7
2-oxopropyl	CC(=O)CCCOC(C)=O	CC(=O)CC[CH]OC(C)=O + [H]	99.6